Deprotonation enthalpies of NC(=O)C(O)Cl, computed (isolated molecules, 298.15 K, machine-learned potential, ±0.4 kcal/mol)

ion formed: atom; deprotonation enthalpy (kcal/mol)
[NH-]C(=O)C(O)Cl: N; 343.3
NC(=O)[C-](O)Cl: C; 370.1